Computed bond strengths (gas phase, 298.15 K, from a machine-learned potential, ±0.6 kcal/mol)

CC#CC1CCC=CC1C(C)(C)C

bond	radicals formed	bond dissociation enthalpy (kcal/mol)
C-C	methyl radical, [CH3] + [C]#CC1CCC=CC1C(C)(C)C	124.5
C-C	[C]#CC + CC(C)(C)C1[CH]CCC=C1	121.4
C-C	CC#CC1[CH]C=CCC1 + tert-butyl radical, C[C](C)C	68.2
C-C	CC#CC1CCC=CC1[C](C)C + methyl radical, [CH3]	83.6
C-H	[CH2]C#CC1CCC=CC1C(C)(C)C + hydrogen atom, [H]	90.6
C-H	CC#C[C]1CCC=CC1C(C)(C)C + hydrogen atom, [H]	84.9
C-H	CC#CC1[CH]CC=CC1C(C)(C)C + hydrogen atom, [H]	99.1
C-H	CC#CC1C[CH]C=CC1C(C)(C)C + hydrogen atom, [H]	84.4
C-H	CC#CC1CC[C]=CC1C(C)(C)C + hydrogen atom, [H]	109.2
C-H	CC#CC1CCC=[C]C1C(C)(C)C + hydrogen atom, [H]	107.9
C-H	CC#CC1CCC=C[C]1C(C)(C)C + hydrogen atom, [H]	81.6
C-H	[CH2]C(C)(C)C1C=CCCC1C#CC + hydrogen atom, [H]	101.3

CC#CC1CCC=CC1C(F)(F)F

bond	radicals formed	bond dissociation enthalpy (kcal/mol)
C-C	methyl radical, [CH3] + [C]#CC1CCC=CC1C(F)(F)F	125.7
C-C	[C]#CC + FC(F)(F)C1[CH]CCC=C1	122.4
C-C	CC#CC1[CH]C=CCC1 + F[C](F)F	84.4
C-F	CC#CC1CCC=CC1[C](F)F + fluorine atom, [F]	126.9
C-H	[CH2]C#CC1CCC=CC1C(F)(F)F + hydrogen atom, [H]	91.4
C-H	CC#C[C]1CCC=CC1C(F)(F)F + hydrogen atom, [H]	86.7
C-H	CC#CC1[CH]CC=CC1C(F)(F)F + hydrogen atom, [H]	100.3
C-H	CC#CC1C[CH]C=CC1C(F)(F)F + hydrogen atom, [H]	84.9
C-H	CC#CC1CC[C]=CC1C(F)(F)F + hydrogen atom, [H]	109.6
C-H	CC#CC1CCC=[C]C1C(F)(F)F + hydrogen atom, [H]	110.7
C-H	CC#CC1CCC=C[C]1C(F)(F)F + hydrogen atom, [H]	84.9